**Cube of single atoms of H, Na and O, Na6H6O7, calculated**

Start (Å):
O (-0.02, -0.01, -0.06); H (1.75, -0.07, 0.10); Na (3.53, -0.00, 0.03); O (3.78, 1.45, 0.12); H (3.67, 3.24, 0.06); Na (2.26, 3.73, 0.17); O (0.59, 3.60, 0.02); H (0.04, 2.55, 0.04); Na (-0.04, 0.05, 2.68); O (2.54, 0.10, 3.76); H (3.75, 0.69, 3.80); Na (3.74, 2.34, 3.75); O (3.29, 3.72, 3.74); H (1.58, 3.66, 3.63); Na (0.10, 3.57, 3.68); O (0.02, 1.82, 3.78); H (3.64, -0.06, 1.83); Na (3.71, 3.69, 1.82); O (-0.01, 3.62, 1.79)

Relaxed: Na6H6O7
Energy released: 3998 kJ/mol, ±2%

Heated to 2200 K, 1.5 ps at each temperature: Na3H3O3, Na3HO3 and H2O